**Conformers, calculated (isolated molecules, atoms numbered as in the SMILES, hydrogens last, ±0.1 kcal/mol)**

**COC(=O)N[C@]1(Sc2ccoc2)CCOCN1C(C)=O**

conformer,shape,ΔE (kcal/mol)
1,C1-O2-C3-O4 0°; O2-C3-N5-C6 -163°; C3-N5-C6-S7 87°; N5-C6-S7-C8 -55°; C6-S7-C8-C9 -90°; hydrogen bond N5-H···O20 1.84 Å,0.00
2,C1-O2-C3-O4 1°; O2-C3-N5-C6 164°; C3-N5-C6-S7 -173°; N5-C6-S7-C8 -72°; C6-S7-C8-C9 70°,1.58
3,C1-O2-C3-O4 -3°; O2-C3-N5-C6 -167°; C3-N5-C6-S7 83°; N5-C6-S7-C8 -28°; C6-S7-C8-C9 83°; hydrogen bond N5-H···O20 1.94 Å,1.89
4,C1-O2-C3-O4 1°; O2-C3-N5-C6 165°; C3-N5-C6-S7 -171°; N5-C6-S7-C8 5°; C6-S7-C8-C9 -97°,2.07
5,C1-O2-C3-O4 0°; O2-C3-N5-C6 169°; C3-N5-C6-S7 60°; N5-C6-S7-C8 52°; C6-S7-C8-C9 -87°,5.30

**C=CCC[C@H](CO)N=O**

conformer,shape,ΔE (kcal/mol)
1,C1-C2-C3-C4 -1°; C2-C3-C4-C5 -177°; C3-C4-C5-C6 -61°; C4-C5-C6-O7 -46°; C5-C6-O7-H20 -72°,0.00
2,C1-C2-C3-C4 -117°; C2-C3-C4-C5 65°; C3-C4-C5-C6 -178°; C4-C5-C6-O7 174°; C5-C6-O7-H20 70°,0.07
3,C1-C2-C3-C4 117°; C2-C3-C4-C5 176°; C3-C4-C5-C6 -171°; C4-C5-C6-O7 172°; C5-C6-O7-H20 73°; hydrogen bond O7-H···O9 2.24 Å,0.28
4,C1-C2-C3-C4 -117°; C2-C3-C4-C5 179°; C3-C4-C5-C6 58°; C4-C5-C6-O7 166°; C5-C6-O7-H20 74°; hydrogen bond O7-H···O9 2.29 Å,0.36
5,C1-C2-C3-C4 1°; C2-C3-C4-C5 179°; C3-C4-C5-C6 -174°; C4-C5-C6-O7 -53°; C5-C6-O7-H20 -60°,0.54

**O=C(O)/C=C\O**

conformer,shape,ΔE (kcal/mol)
1,O1-C2-O3-H7 0°; O1-C2-C4-C5 0°; C4-C5-O6-H10 0°; hydrogen bond O6-H···O1 1.75 Å,0.00
2,O1-C2-O3-H7 0°; O1-C2-C4-C5 179°; C4-C5-O6-H10 0°,4.18

**C1CC[C@H]2ONC[C@H]2C1**

conformer,shape,ΔE (kcal/mol)
1,O5 on C4 axial; C7 on C8 equatorial,0.00
2,O5 on C4 equatorial; C7 on C8 axial,1.74
3,differs in other angles,2.69